# Bond dissociation enthalpy by substituent (calculated, gas phase, 298.15 K, machine-learned potential, ±0.02 eV)

| substituent | molecule | product | bond dissociation enthalpy (eV) |
| --- | --- | --- | --- |
| vinyl | C=CC(N)(C#N)CS(C)(=O)=O | C=C[C](N)C#N + [CH2]S(C)(=O)=O | 2.752 |
| methoxymethyl | COCC(N)(C#N)CS(C)(=O)=O | COC[C](N)C#N + [CH2]S(C)(=O)=O | 3.292 |
| methoxycarbonyl | COC(=O)C(N)(C#N)CS(C)(=O)=O | COC(=O)[C](N)C#N + [CH2]S(C)(=O)=O | 2.848 |
| 4-aminophenyl | CS(=O)(=O)CC(N)(C#N)c1ccc(N)cc1 | [CH2]S(C)(=O)=O + N#C[C](N)c1ccc(N)cc1 | 2.950 |
| carboxymethyl | CS(=O)(=O)CC(N)(C#N)CC(=O)O | [CH2]S(C)(=O)=O + N#C[C](N)CC(=O)O | 3.177 |
| H | CS(=O)(=O)CC(N)C#N | [CH2]S(C)(=O)=O + N#C[CH]N | 3.282 |